# Computed tautomers (isolated molecules, 298.15 K, ±0.7 kcal/mol)

| tautomer A | tautomer B | ΔH (A to B) (kcal/mol) | ΔG (A to B) (kcal/mol) |
| --- | --- | --- | --- |
| CC(c1cccnc1)c1cnncc1C=NO | CC(C1=CNN=CC1=C=NO)c1cccnc1 | 26.7 | 25.3 |
| CC(c1cccnc1)c1cnncc1C=NO | CC(C1=CNN=CC1=CN=O)c1cccnc1 | 16.5 | 16.7 |
| CC(c1cccnc1)c1cnncc1C=NO | CC(c1cccnc1)c1cnncc1CN=O | 17.3 | 16.8 |
| CC(c1ccn[nH]1)c1ccc(S)c(F)c1C(F)(F)F | CC(C1=C(C(F)(F)F)C(F)C(=S)C=C1)c1ccn[nH]1 | 26.0 | 26.0 |
| CC(c1ccn[nH]1)c1ccc(S)c(F)c1C(F)(F)F | CC(c1cc[nH]n1)c1ccc(S)c(F)c1C(F)(F)F | -0.8 | -0.8 |
| CC(c1ccn[nH]1)c1ccc(S)c(F)c1C(F)(F)F | CC(C1=C(C(F)(F)F)C(F)C(=S)C=C1)c1cc[nH]n1 | 24.8 | 24.8 |
| CC(c1cnccn1)c1cnon1 | CC(=C1C=NC=CN1)c1cnon1 | 11.4 | 11.2 |
| CC(c1cnccn1)c1cnon1 | CC(=C1C=NON1)c1cnccn1 | 21.9 | 22.3 |